**Bond lengths and angles, calculated (isolated molecules, atoms numbered as in the SMILES, hydrogens last)**

COC(=O)[C@H]1CC[C@H]2[C@H](C1)C[C@H]1OCC[C@]12C:

bond: length (Å)
- C1-O2: 1.432
- O2-C3: 1.345
- C3=O4: 1.206
- C3-C5: 1.506
- C5-C6: 1.530
- C6-C7: 1.529
- C7-C8: 1.518
- C8-C9: 1.526
- C9-C10: 1.516
- C9-C11: 1.525
- C11-C12: 1.527
- C12-O13: 1.426
- O13-C14: 1.418
- C14-C15: 1.519
- C15-C16: 1.539
- C16-C17: 1.521
- C10-C5: 1.540
- C16-C12: 1.565
- C16-C8: 1.537
- C1-H18: 1.084
- C1-H19: 1.087
- C1-H20: 1.087
- C5-H21: 1.092
- C6-H22: 1.092
- C6-H23: 1.091
- C7-H24: 1.092
- C7-H25: 1.094
- C8-H26: 1.100
- C9-H27: 1.097
- C10-H28: 1.095
- C10-H29: 1.092
- C11-H30: 1.093
- C11-H31: 1.089
- C12-H32: 1.095
- C14-H33: 1.097
- C14-H34: 1.087
- C15-H35: 1.090
- C15-H36: 1.090
- C17-H37: 1.091
- C17-H38: 1.091
- C17-H39: 1.091

angle: value (degrees)
- C1-O2-C3: 114.3
- O2-C3-O4: 123.1
- O2-C3-C5: 111.8
- O4-C3-C5: 125.1
- C3-C5-C6: 110.6
- C3-C5-C10: 108.5
- C6-C5-C10: 111.6
- C5-C6-C7: 111.8
- C6-C7-C8: 109.1
- C7-C8-C9: 111.9
- C7-C8-C16: 119.6
- C9-C8-C16: 104.3
- C8-C9-C10: 111.2
- C8-C9-C11: 101.9

CN(C)CC(=O)N(C)CO:

bond: length (Å)
- C1-N2: 1.456
- N2-C3: 1.461
- N2-C4: 1.464
- C4-C5: 1.525
- C5=O6: 1.221
- C5-N7: 1.364
- N7-C8: 1.453
- N7-C9: 1.447
- C9-O10: 1.401
- C1-H11: 1.088
- C1-H12: 1.089
- C1-H13: 1.098
- C3-H14: 1.088
- C3-H15: 1.088
- C3-H16: 1.098
- C4-H17: 1.096
- C4-H18: 1.090
- C8-H19: 1.090
- C8-H20: 1.084
- C8-H21: 1.089
- C9-H22: 1.090
- C9-H23: 1.087
- O10-H24: 0.974

angle: value (degrees)
- C1-N2-C3: 110.1
- C1-N2-C4: 109.8
- C3-N2-C4: 110.0
- N2-C4-C5: 111.9
- C4-C5-O6: 119.9
- C4-C5-N7: 117.2
- O6-C5-N7: 123.0
- C5-N7-C8: 118.8
- C5-N7-C9: 123.0
- C8-N7-C9: 116.2
- N7-C9-O10: 113.6

C=C(/C=C\O)c1ccc(C)cc1:

bond: length (Å)
- C1=C2: 1.346
- C2-C3: 1.472
- C3=C4: 1.340
- C4-O5: 1.353
- C2-C6: 1.482
- C6:C7: 1.398
- C7:C8: 1.387
- C8:C9: 1.396
- C9-C10: 1.502
- C9:C11: 1.393
- C11:C12: 1.390
- C12:C6: 1.396
- C1-H13: 1.081
- C1-H14: 1.082
- C3-H15: 1.081
- C4-H16: 1.080
- O5-H17: 0.966
- C7-H18: 1.082
- C8-H19: 1.083
- C10-H20: 1.089
- C10-H21: 1.088
- C10-H22: 1.091
- C11-H23: 1.082
- C12-H24: 1.082

angle: value (degrees)
- C1-C2-C3: 121.8
- C1-C2-C6: 121.2
- C3-C2-C6: 117.0
- C2-C3-C4: 124.5
- C3-C4-O5: 126.5
- C2-C6-C7: 121.4
- C2-C6-C12: 120.5
- C7-C6-C12: 118.1
- C6-C7-C8: 120.8
- C7-C8-C9: 121.1
- C8-C9-C10: 120.9
- C8-C9-C11: 118.0
- C10-C9-C11: 121.1
- C9-C11-C12: 121.1

CCO[C@]1(NN)CCCc2n[nH]nc2CN1C(=O)O:

bond: length (Å)
- C1-C2: 1.509
- C2-O3: 1.426
- O3-C4: 1.401
- C4-N5: 1.446
- N5-N6: 1.420
- C4-C7: 1.528
- C7-C8: 1.526
- C8-C9: 1.539
- C9-C10: 1.494
- C10:N11: 1.338
- N11:N12: 1.320
- N12:N13: 1.322
- N13:C14: 1.332
- C14-C15: 1.494
- C15-N16: 1.459
- N16-C17: 1.355
- C17=O18: 1.216
- C17-O19: 1.355
- N16-C4: 1.493
- C14:C10: 1.407
- C1-H20: 1.089
- C1-H21: 1.089
- C1-H22: 1.088
- C2-H23: 1.090
- C2-H24: 1.092
- N5-H25: 1.011
- N6-H26: 1.011
- N6-H27: 1.018
- C7-H28: 1.090
- C7-H29: 1.089
- C8-H30: 1.091
- C8-H31: 1.091
- C9-H32: 1.092
- C9-H33: 1.089
- N12-H34: 1.003
- C15-H35: 1.085
- C15-H36: 1.085
- O19-H37: 0.964

angle: value (degrees)
- C1-C2-O3: 106.8
- C2-O3-C4: 115.7
- O3-C4-N5: 109.6
- O3-C4-C7: 112.6
- O3-C4-N16: 102.6
- N5-C4-C7: 108.0
- N5-C4-N16: 112.3
- C7-C4-N16: 111.7
- C4-N5-N6: 115.1
- C4-C7-C8: 116.0
- C7-C8-C9: 116.2
- C8-C9-C10: 114.4
- C9-C10-N11: 119.8
- C9-C10-C14: 132.5